Conformers (calculated, isolated molecules, atoms numbered as in the SMILES, hydrogens last, ±0.4 kJ/mol):

CSC/N=C\OC(C)=O

conformer: shape | ΔE (kJ/mol)
- 1: C1-S2-C3-N4 65°; S2-C3-N4-C5 86°; N4-C5-O6-C7 -177°; C5-O6-C7-C8 179° | 0.00
- 2: C1-S2-C3-N4 -174°; S2-C3-N4-C5 -88°; N4-C5-O6-C7 178°; C5-O6-C7-C8 -177° | 9.89

CSC/N=C/S

- 1: C1-S2-C3-N4 -65°; S2-C3-N4-C5 -114°; N4-C5-S6-H13 0° | 0.00
- 2: C1-S2-C3-N4 65°; S2-C3-N4-C5 113°; N4-C5-S6-H13 180° | 3.23
- 3: C1-S2-C3-N4 173°; S2-C3-N4-C5 107°; N4-C5-S6-H13 1° | 8.65
- 4: C1-S2-C3-N4 174°; S2-C3-N4-C5 107°; N4-C5-S6-H13 -180° | 12.64

CSC/N=C/S(C)(=O)=O

- 1: C1-S2-C3-N4 75°; S2-C3-N4-C5 8°; N4-C5-S6-C7 -2° | 0.00
- 2: C1-S2-C3-N4 -69°; S2-C3-N4-C5 -116°; N4-C5-S6-C7 -4° | 6.30
- 3: C1-S2-C3-N4 -172°; S2-C3-N4-C5 -110°; N4-C5-S6-C7 -4° | 15.46

CSC/N=C\S(C)(=O)=O

- 1: C1-S2-C3-N4 64°; S2-C3-N4-C5 105°; N4-C5-S6-C7 -75° | 0.00
- 2: C1-S2-C3-N4 70°; S2-C3-N4-C5 -119°; N4-C5-S6-C7 -74° | 2.29
- 3: C1-S2-C3-N4 -68°; S2-C3-N4-C5 -118°; N4-C5-S6-C7 178° | 6.57

CSC/N=C/c1ccco1

- 1: C1-S2-C3-N4 -66°; S2-C3-N4-C5 -114°; N4-C5-C6-C7 -1° | 0.00
- 2: C1-S2-C3-N4 64°; S2-C3-N4-C5 114°; N4-C5-C6-C7 -179° | 2.33
- 3: C1-S2-C3-N4 -173°; S2-C3-N4-C5 -108°; N4-C5-C6-C7 -2° | 8.74
- 4: C1-S2-C3-N4 173°; S2-C3-N4-C5 107°; N4-C5-C6-C7 179° | 12.29

CSC/N=C\c1ccco1

- 1: C1-S2-C3-N4 -65°; S2-C3-N4-C5 -88°; N4-C5-C6-C7 19° | 0.00
- 2: C1-S2-C3-N4 68°; S2-C3-N4-C5 81°; N4-C5-C6-C7 -179° | 2.08
- 3: C1-S2-C3-N4 -62°; S2-C3-N4-C5 -176°; N4-C5-C6-C7 -1° | 3.28
- 4: C1-S2-C3-N4 -67°; S2-C3-N4-C5 107°; N4-C5-C6-C7 -180° | 4.09